Calculated reaction thermochemistry (isolated molecules, 298.15 K, machine-learned potential, ±3 kJ/mol):

{"reaction": "CC(=O)c1nc(-c2ccccc2)c[nH]1 + NO → CC(=NO)c1nc(-c2ccccc2)c[nH]1 + O", "type": "oxime formation", "heat_of_reaction_kj_per_mol": -45.1}
{"reaction": "CC(=O)c1nc(-c2ccccc2)c[nH]1 + C#N → CC(O)(C#N)c1nc(-c2ccccc2)c[nH]1", "type": "addition of hydrogen cyanide to the carbonyl group", "heat_of_reaction_kj_per_mol": -21.1}
{"reaction": "CC(=O)c1nc(-c2ccccc2)c[nH]1 + O → CC(O)(O)c1nc(-c2ccccc2)c[nH]1", "type": "hydration of the carbonyl group", "heat_of_reaction_kj_per_mol": -5.7}
{"reaction": "CC(=O)c1nc(-c2ccccc2)c[nH]1 + [H][H] → CC(O)c1nc(-c2ccccc2)c[nH]1", "type": "hydrogenation of the C=O bond", "heat_of_reaction_kj_per_mol": -42.6}
{"reaction": "CC(=O)c1nc(Br)c[nH]1 + CO → COC(C)(O)c1nc(Br)c[nH]1", "type": "addition of methanol to the carbonyl group", "heat_of_reaction_kj_per_mol": -25.4}
{"reaction": "CC(=O)c1nc(Br)c[nH]1 + CN → CN=C(C)c1nc(Br)c[nH]1 + O", "type": "imine formation with methylamine", "heat_of_reaction_kj_per_mol": -11.2}
{"reaction": "CC(=O)c1nc(Br)c[nH]1 + C → CC + O=Cc1nc(Br)c[nH]1", "type": "exchange of groups with methane", "heat_of_reaction_kj_per_mol": 47.0}
{"reaction": "CC(=O)c1nc(Br)c[nH]1 + O[N+](=O)[O-] → CC(=O)c1nc(Br)c([N+](=O)[O-])[nH]1 + O", "type": "nitration of the aromatic ring with nitric acid", "heat_of_reaction_kj_per_mol": -96.7}
{"reaction": "CC(=O)c1nc(C(=O)O)c[nH]1 + CO → COC(C)(O)c1nc(C(=O)O)c[nH]1", "type": "addition of methanol to the carbonyl group", "heat_of_reaction_kj_per_mol": -27.8}
{"reaction": "CC(=O)c1nc(C(=O)O)c[nH]1 + O → CC(O)(O)c1nc(C(=O)O)c[nH]1", "type": "hydration of the carbonyl group", "heat_of_reaction_kj_per_mol": -7.1}
{"reaction": "CC(=O)c1nc(C(=O)O)c[nH]1 + CN → CNC(=O)c1c[nH]c(C(C)=O)n1 + O", "type": "condensation of the acid with methylamine", "heat_of_reaction_kj_per_mol": -42.1}
{"reaction": "CC(=O)c1nc(C(=O)O)c[nH]1 + NO → CC(=NO)c1nc(C(=O)O)c[nH]1 + O", "type": "oxime formation", "heat_of_reaction_kj_per_mol": -48.1}
{"reaction": "CC(=O)c1nc(C(C)(C)C)c[nH]1 + ClCl → CC(=O)c1nc(C(C)(C)C)c(Cl)[nH]1 + Cl", "type": "chlorination of the aromatic ring", "heat_of_reaction_kj_per_mol": -103.1}
{"reaction": "CC(=O)c1nc(C(C)(C)C)c[nH]1 + C → CC + CC(=O)c1nc(C(C)C)c[nH]1", "type": "exchange of groups with methane", "heat_of_reaction_kj_per_mol": 22.7}
{"reaction": "CC(=O)c1nc(C(C)(C)C)c[nH]1 + CO → COC(C)(O)c1nc(C(C)(C)C)c[nH]1", "type": "addition of methanol to the carbonyl group", "heat_of_reaction_kj_per_mol": -25.6}
{"reaction": "CC(=O)c1nc(C(C)(C)C)c[nH]1 + C#N → CC(C)(C)c1c[nH]c(C(C)(O)C#N)n1", "type": "addition of hydrogen cyanide to the carbonyl group", "heat_of_reaction_kj_per_mol": -22.5}
{"reaction": "CC(=O)c1nc(C(C)C)c[nH]1 + ClCl → CC(C)c1c[nH]c(C(=O)CCl)n1 + Cl", "type": "chlorination of a saturated carbon", "heat_of_reaction_kj_per_mol": -100.2}
{"reaction": "CC(=O)c1nc(C(C)C)c[nH]1 + C#N → CC(C)c1c[nH]c(C(C)(O)C#N)n1", "type": "addition of hydrogen cyanide to the carbonyl group", "heat_of_reaction_kj_per_mol": -23.0}
{"reaction": "CC(=O)c1nc(C(C)C)c[nH]1 + NO → CC(=NO)c1nc(C(C)C)c[nH]1 + O", "type": "oxime formation", "heat_of_reaction_kj_per_mol": -44.5}
{"reaction": "CC(=O)c1nc(C(C)C)c[nH]1 + CN → CN=C(C)c1nc(C(C)C)c[nH]1 + O", "type": "imine formation with methylamine", "heat_of_reaction_kj_per_mol": -8.4}
{"reaction": "CC(=O)c1nc(C)c[nH]1 + O → Cc1c[nH]c(C(C)(O)O)n1", "type": "hydration of the carbonyl group", "heat_of_reaction_kj_per_mol": -5.9}
{"reaction": "CC(=O)c1nc(C)c[nH]1 + O[N+](=O)[O-] → CC(=O)c1nc(C)c([N+](=O)[O-])[nH]1 + O", "type": "nitration of the aromatic ring with nitric acid", "heat_of_reaction_kj_per_mol": -114.0}
{"reaction": "CC(=O)c1nc(C)c[nH]1 + [H][H] → Cc1c[nH]c(C(C)O)n1", "type": "hydrogenation of the C=O bond", "heat_of_reaction_kj_per_mol": -42.5}
{"reaction": "CC(=O)c1nc(C)c[nH]1 + C#N → Cc1c[nH]c(C(C)(O)C#N)n1", "type": "addition of hydrogen cyanide to the carbonyl group", "heat_of_reaction_kj_per_mol": -22.3}
{"reaction": "CC(=O)c1nc(CN)c[nH]1 + C → CC(=O)c1nc(C)c[nH]1 + CN", "type": "exchange of groups with methane", "heat_of_reaction_kj_per_mol": 17.3}
{"reaction": "CC(=O)c1nc(CN)c[nH]1 + O → CC(O)(O)c1nc(CN)c[nH]1", "type": "hydration of the carbonyl group", "heat_of_reaction_kj_per_mol": -6.3}
{"reaction": "CC(=O)c1nc(CN)c[nH]1 + ClCl → CC(=O)c1nc(C(N)Cl)c[nH]1 + Cl", "type": "chlorination of a saturated carbon", "heat_of_reaction_kj_per_mol": -143.2}
{"reaction": "CC(=O)c1nc(CN)c[nH]1 + C → CC=O + Cc1nc(CN)c[nH]1", "type": "exchange of groups with methane", "heat_of_reaction_kj_per_mol": 51.7}
{"reaction": "CC(=O)c1nc(CO)c[nH]1 + C#N → CC(O)(C#N)c1nc(CO)c[nH]1", "type": "addition of hydrogen cyanide to the carbonyl group", "heat_of_reaction_kj_per_mol": -20.1}
{"reaction": "CC(=O)c1nc(CO)c[nH]1 + C → CC + O=Cc1nc(CO)c[nH]1", "type": "exchange of groups with methane", "heat_of_reaction_kj_per_mol": 46.0}
{"reaction": "CC(=O)c1nc(CO)c[nH]1 + O → CC(O)(O)c1nc(CO)c[nH]1", "type": "hydration of the carbonyl group", "heat_of_reaction_kj_per_mol": -6.2}
{"reaction": "CC(=O)c1nc(CO)c[nH]1 + C → CC=O + Cc1nc(CO)c[nH]1", "type": "exchange of groups with methane", "heat_of_reaction_kj_per_mol": 49.9}